Enthalpies of isomers, computed (gas phase, 298.15 K)

C14H29BO3Si (±1.2 kJ/mol):

| isomer | relative enthalpy (kJ/mol) |
| --- | --- |
| C[Si](C)(C)[C@@H]1CCCC[C@@H]2CC[C@@]21C[C@@H](O)B(O)O | 0 |
| C[Si](C)(C)[C@@H]1CCCC[C@@H]2CC[C@@]21C[C@H](O)B(O)O | 18 |
| C[Si](C)(C)[C@@H]1CCCC[C@@H]2CC[C@]21C[C@H](O)B(O)O | 27 |
| C[Si](C)(C)[C@@H]1CCCC[C@@H]2CC[C@]21C[C@@H](O)B(O)O | 29 |

C13H10N2O2 (±1.1 kJ/mol):

| isomer | relative enthalpy (kJ/mol) |
| --- | --- |
| C#CCCC(=O)O/N=C/c1ccc(C#N)cc1 | 0 |
| C#CCCC(=O)O/N=C\c1ccc(C#N)cc1 | 14 |

C15H19ClO (±3 kJ/mol):

| isomer | relative enthalpy (kJ/mol) |
| --- | --- |
| C=C(CO/C=C/C(C)(C)C)c1ccc(Cl)cc1 | 0 |
| C=C[C@@H](CCO)C[C@H](C=C)c1ccc(Cl)cc1 | 2 |
| C=C[C@@H](COC)C[C@H](C=C)c1ccc(Cl)cc1 | 41 |

C8H17N (±1.7 kJ/mol):

| isomer | relative enthalpy (kJ/mol) |
| --- | --- |
| CCC(=N)CC(C)(C)C | 0 |
| CC(C)CC(=N)C(C)C | 4 |
| CC(C)(C)/C=C/CCN | 40 |
| CC(C)(C)C/C=C/CN | 42 |
| CC(C)C/C=C/N(C)C | 77 |
| CC(C)/C=C/CN(C)C | 93 |
| C[C@@H](CN(C)C)C1CC1 | 127 |
| C[C@@H](CC1CC1)N(C)C | 132 |

C9H16N2O (±0.9 kJ/mol):

| isomer | relative enthalpy (kJ/mol) |
| --- | --- |
| CN(C)/C=N/C(=O)CC1CCC1 | 0 |
| CN(C)/C=N\C(=O)CC1CCC1 | 25 |

C8H5N5O3S2 (±3 kJ/mol):

| isomer | relative enthalpy (kJ/mol) |
| --- | --- |
| O=S(=O)(Nc1coc2ncncc12)c1cnns1 | 0 |
| O=C(O)/C(=C/c1cnsc1/C=N\O)c1nnsn1 | 37 |

C11H18 (±0.9 kJ/mol):

| isomer | relative enthalpy (kJ/mol) |
| --- | --- |
| CC[C@H]1C=C[C@@H](C(C)C)C=C1 | 0 |
| CC[C@H]1C=C[C@H](C(C)C)C=C1 | 1 |

C15H11Cl (±3 kJ/mol):

| isomer | relative enthalpy (kJ/mol) |
| --- | --- |
| CC#Cc1cccc(-c2ccc(Cl)cc2)c1 | 0 |
| C#CCc1cccc(-c2ccc(Cl)cc2)c1 | 29 |